# Conformers, calculated (isolated molecules, atoms numbered as in the SMILES, hydrogens last, from a machine-learned potential, ±0.004 eV)

## N=C(Cl)Cc1ccc([N+](=O)[O-])cc1

conformer: shape | ΔE (eV)
1: N1-C2-C4-C5 109°; C2-C4-C5-C6 106°; C7-C8-N9-O10 179° | 0.000
2: N1-C2-C4-C5 -116°; C2-C4-C5-C6 -108°; C7-C8-N9-O10 180° | 0.165
3: N1-C2-C4-C5 -114°; C2-C4-C5-C6 77°; C7-C8-N9-O10 0° | 0.165

## N=C(F)CC(=O)O

1: N1-C2-C4-C5 0°; C2-C4-C5-O6 -180°; C4-C5-O7-H11 0°; hydrogen bond O7-H···N1 1.79 Å | 0.000
2: N1-C2-C4-C5 0°; C2-C4-C5-O6 0°; C4-C5-O7-H11 -180°; hydrogen bond N1-H···O6 2.08 Å | 0.033
3: N1-C2-C4-C5 -110°; C2-C4-C5-O6 5°; C4-C5-O7-H11 -179° | 0.038
4: N1-C2-C4-C5 -123°; C2-C4-C5-O6 -147°; C4-C5-O7-H11 179° | 0.056

## N=C(F)CC1CC1

1: N1-C2-C4-C5 -116°; C2-C4-C5-C6 150° | 0.000
2: N1-C2-C4-C5 -108°; C2-C4-C5-C6 -82° | 0.014
3: N1-C2-C4-C5 -6°; C2-C4-C5-C6 81° | 0.024
4: N1-C2-C4-C5 -94°; C2-C4-C5-C6 -27° | 0.057
5: N1-C2-C4-C5 -112°; C2-C4-C5-C6 -154° | 0.092

## N=C(F)CC=O

1: N1-C2-C4-C5 -108°; C2-C4-C5-O6 3° | 0.000
2: N1-C2-C4-C5 0°; C2-C4-C5-O6 0°; hydrogen bond N1-H···O6 2.09 Å | 0.015
3: N1-C2-C4-C5 117°; C2-C4-C5-O6 -131° | 0.078
4: N1-C2-C4-C5 -106°; C2-C4-C5-O6 5° | 0.112

## N=C(F)CCN

1: N1-C2-C4-C5 111°; C2-C4-C5-N6 -62°; C4-C5-N6-H12 60° | 0.000
2: N1-C2-C4-C5 18°; C2-C4-C5-N6 -62°; C4-C5-N6-H12 178°; hydrogen bond N1-H···N6 2.22 Å | 0.025
3: N1-C2-C4-C5 110°; C2-C4-C5-N6 179°; C4-C5-N6-H12 57° | 0.028
4: N1-C2-C4-C5 -109°; C2-C4-C5-N6 -70°; C4-C5-N6-H12 58° | 0.043
5: N1-C2-C4-C5 107°; C2-C4-C5-N6 -63°; C4-C5-N6-H12 -172° | 0.050

## N=C(F)C[SiH3]

1: N1-C2-C4-Si5 -103° | 0.000
2: N1-C2-C4-Si5 -106° | 0.079